Computed tautomers (gas phase, 298.15 K, ±0.02 eV)

| tautomer A | tautomer B | ΔH (A to B) (eV) | ΔG (A to B) (eV) | B at equilibrium (%) |
| --- | --- | --- | --- | --- |
| COC(=O)C(N)=C(O)OC=C(O)OC | COC(=O)COC(=O)C(N)C(=O)OC | -1.663 | -1.668 | >99 |
| COC(=O)COC(O)C(=N)C(=O)OC | COC(=O)COC(=O)C(N)C(=O)OC | -0.829 | -0.863 | >99 |
| COC(=O)C(=N)C(O)OC=C(O)OC | COC(=O)COC(=O)C(N)C(=O)OC | -1.882 | -1.905 | >99 |
| COC(O)=COC(=O)C(=N)C(O)OC | COC(=O)COC(=O)C(N)C(=O)OC | -2.086 | -2.082 | >99 |
| COCC=NCC(=N)O | COCC=NCC(N)=O | -0.535 | -0.548 | >99 |
| COCC=NC=C(N)O | COCC=NCC(N)=O | -0.651 | -0.674 | >99 |
| N=C(O)c1cccc(C(=O)NC=C(O)O)c1 | NC(=O)c1cccc(C(=O)NCC(=O)O)c1 | -1.367 | -1.428 | >99 |
| N=C(O)c1cccc(C(=O)NCC(=O)O)c1 | NC(=O)c1cccc(C(=O)NCC(=O)O)c1 | -0.511 | -0.527 | >99 |
| NC(=O)c1cccc(C(O)=NC=C(O)O)c1 | NC(=O)c1cccc(C(=O)NCC(=O)O)c1 | -1.350 | -1.367 | >99 |
| N=C(O)c1cccc(C(O)=NCC(=O)O)c1 | NC(=O)c1cccc(C(=O)NCC(=O)O)c1 | -1.083 | -1.142 | >99 |
| C=C(O)OOC(O)=CC(N)=O | CC(=O)OOC(=O)CC(N)=O | -1.490 | -1.531 | >99 |
| C=C(O)OOC(=O)CC(=N)O | CC(=O)OOC(=O)CC(N)=O | -1.654 | -1.679 | >99 |
| CC(=O)OOC(=O)CC(=N)O | CC(=O)OOC(=O)CC(N)=O | -0.613 | -0.602 | >99 |
| CC(=O)OOC(O)=CC(N)=O | CC(=O)OOC(=O)CC(N)=O | -0.545 | -0.542 | >99 |
| COC(O)=CC(O)=CN=C(C)O | COC(=O)CC(=O)CNC(C)=O | -1.432 | -1.482 | >99 |
| C=C(O)NCC(O)=CC(=O)OC | COC(=O)CC(=O)CNC(C)=O | -1.054 | -1.123 | >99 |
| C=C(O)NCC(=O)C=C(O)OC | COC(=O)CC(=O)CNC(C)=O | -1.409 | -1.475 | >99 |
| COC(=O)CC(O)=CN=C(C)O | COC(=O)CC(=O)CNC(C)=O | -0.718 | -0.735 | >99 |
| CSCOC(O)=CN=C(C)O | CSCOC(=O)CNC(C)=O | -1.430 | -1.438 | >99 |
| C=C(O)NCC(=O)OCSC | CSCOC(=O)CNC(C)=O | -1.106 | -1.097 | >99 |
| CSCOC(O)=CNC(C)=O | CSCOC(=O)CNC(C)=O | -0.938 | -0.945 | >99 |
| C=C(O)NC=C(O)OCSC | CSCOC(=O)CNC(C)=O | -2.167 | -2.172 | >99 |
| CP(C)COC(O)=CF | CP(C)COC(=O)CF | -1.158 | -1.158 | >99 |
| N=C(O)C=Cc1cccc(-c2cccs2)c1 | NC(=O)C=Cc1cccc(-c2cccs2)c1 | -0.473 | -0.498 | >99 |
| COc1nc(N=C(C)O)cs1 | COc1nc(NC(C)=O)cs1 | -0.538 | -0.562 | >99 |
| C=C(O)Nc1csc(OC)n1 | COc1nc(NC(C)=O)cs1 | -1.097 | -1.116 | >99 |
| CC(C)c1cc(C(C)(C)C)[nH]n1 | CC(C)c1cc(C(C)(C)C)n[nH]1 | 0.014 | 0.017 | 34 |
| C=C(O)OCN(C)C(=O)C=C(C)O | CC(=O)CC(=O)N(C)COC(C)=O | -1.016 | -1.108 | >99 |
| CC(=O)C=C(O)N(C)COC(C)=O | CC(=O)CC(=O)N(C)COC(C)=O | -0.104 | -0.127 | >99 |
| C=C(O)C=C(O)N(C)COC(C)=O | CC(=O)CC(=O)N(C)COC(C)=O | -1.183 | -1.225 | >99 |
| CC(=O)OCN(C)C(=O)C=C(C)O | CC(=O)CC(=O)N(C)COC(C)=O | 0.039 | 0.022 | 30 |
| CC(C)OC(O)=CC(C)(C)C | CC(C)OC(=O)CC(C)(C)C | -1.197 | -1.192 | >99 |